Conformers, computed (gas phase, atoms numbered as in the SMILES, hydrogens last, ±0.4 kJ/mol)

COC(=O)c1cc(C)c(F)nn1

conformer: shape | ΔE (kJ/mol)
1: C1-O2-C3-O4 0°; O2-C3-C5-C6 180° | 0.00
2: C1-O2-C3-O4 0°; O2-C3-C5-C6 -1° | 7.85
3: C1-O2-C3-O4 167°; O2-C3-C5-C6 152° | 29.84

COC(=O)c1cc(C)c(NO)c2nnncc12

1: C1-O2-C3-O4 1°; O2-C3-C5-C6 5°; C7-C9-N10-O11 -54°; C9-N10-O11-H26 129°; hydrogen bond N10-H···N13 2.15 Å | 0.00
2: C1-O2-C3-O4 0°; O2-C3-C5-C6 -174°; C7-C9-N10-O11 -54°; C9-N10-O11-H26 128°; hydrogen bond N10-H···N13 2.14 Å | 3.36
3: C1-O2-C3-O4 0°; O2-C3-C5-C6 -2°; C7-C9-N10-O11 -52°; C9-N10-O11-H26 -63° | 9.28

COC(=O)c1cc(C)c2c([N+](=O)[O-])n[nH]c2c1

1: C1-O2-C3-O4 0°; O2-C3-C5-C6 0°; C9-C10-N11-O12 -32° | 0.00
2: C1-O2-C3-O4 0°; O2-C3-C5-C6 179°; C9-C10-N11-O12 150° | 0.59

COC(=O)c1cc(C)cc(C(C)C)c1NN

1: C1-O2-C3-O4 1°; O2-C3-C5-C6 5°; C9-C10-C11-C12 -73°; C10-C14-N15-N16 -62°; C14-N15-N16-H33 -88°; hydrogen bond N15-H···O4 1.87 Å | 0.00
2: C1-O2-C3-O4 1°; O2-C3-C5-C6 11°; C9-C10-C11-C12 -71°; C10-C14-N15-N16 -67°; C14-N15-N16-H33 89°; hydrogen bond N15-H···O4 1.91 Å | 4.17
3: C1-O2-C3-O4 1°; O2-C3-C5-C6 -157°; C9-C10-C11-C12 -70°; C10-C14-N15-N16 -72°; C14-N15-N16-H33 89° | 11.71
4: C1-O2-C3-O4 2°; O2-C3-C5-C6 25°; C9-C10-C11-C12 -124°; C10-C14-N15-N16 -98°; C14-N15-N16-H33 77°; hydrogen bond N15-H···O4 2.07 Å | 19.11

COC(=O)c1cc(C)cc(CSC)n1

1: C1-O2-C3-O4 -1°; O2-C3-C5-C6 178°; C9-C10-C11-S12 -77°; C10-C11-S12-C13 -63° | 0.00
2: C1-O2-C3-O4 0°; O2-C3-C5-C6 -7°; C9-C10-C11-S12 -78°; C10-C11-S12-C13 -65° | 4.54
3: C1-O2-C3-O4 0°; O2-C3-C5-C6 -4°; C9-C10-C11-S12 -78°; C10-C11-S12-C13 -64° | 4.71
4: C1-O2-C3-O4 0°; O2-C3-C5-C6 -180°; C9-C10-C11-S12 -98°; C10-C11-S12-C13 66° | 5.82
5: C1-O2-C3-O4 0°; O2-C3-C5-C6 -177°; C9-C10-C11-S12 68°; C10-C11-S12-C13 -178° | 8.02

COC(=O)c1cc(C)cc(F)c1

1: C1-O2-C3-O4 0°; O2-C3-C5-C6 179° | 0.00
2: C1-O2-C3-O4 0°; O2-C3-C5-C6 1° | 0.46